Tautomers (calculated, isolated molecules, 298.15 K, ±0.02 eV)

tautomer A: tautomer B | ΔH (A to B) (eV) | ΔG (A to B) (eV)
C=C(C=C(O)O)COC=COC(F)(F)F: C=C(COC=COC(F)(F)F)CC(=O)O | -0.822 | -0.864
C=C(O)CC(=C)COC=CSC: C=C(COC=CSC)CC(C)=O | -0.503 | -0.543
C=C(C=C(C)O)COC=CSC: C=C(COC=CSC)CC(C)=O | -0.410 | -0.415
C=C(O)C=C(C)COC=CSC: C=C(COC=CSC)CC(C)=O | -0.469 | -0.462
CSC=COCC(C)=CC(C)=O: C=C(COC=CSC)CC(C)=O | 0.083 | 0.078
C=C(C=C(O)O)COC=C=[N+]([O-])O: C=C(COC=C[N+](=O)[O-])CC(=O)O | -2.554 | -2.524
C=C(C=C(O)O)COC=C[N+](=O)[O-]: C=C(COC=C[N+](=O)[O-])CC(=O)O | -0.948 | -0.931
C=C(COC=C=[N+]([O-])O)CC(=O)O: C=C(COC=C[N+](=O)[O-])CC(=O)O | -1.613 | -1.614
C=C(COC=C=[N+]([O-])O)Oc1ccccc1: C=C(COC=C[N+](=O)[O-])Oc1ccccc1 | -1.662 | -1.613
C=C(COC=C=[N+]([O-])O)S(C)=O: C=C(COC=C[N+](=O)[O-])S(C)=O | -1.511 | -1.530
C=C(C=C(O)O)COC=C[Si](C)(C)C: C=C(COC=C[Si](C)(C)C)CC(=O)O | -0.783 | -0.811
C=C(C=C(O)O)COC=Cc1cccs1: C=C(COC=Cc1cccs1)CC(=O)O | -0.879 | -0.898
C=C(F)COC=CC=C(C)O: C=C(F)COC=CCC(C)=O | -0.277 | -0.291
C=C(O)CC=COCC(=C)F: C=C(F)COC=CCC(C)=O | -0.502 | -0.545
CC(=N)COCC=O: C=C(N)COC=CO | 0.313 | 0.323
CC(=N)COC=CO: C=C(N)COC=CO | 0.118 | 0.133
C=C(N)COCC=O: C=C(N)COC=CO | 0.195 | 0.179
CC(N)=COCC=O: C=C(N)COC=CO | 0.299 | 0.300
CC(=O)COC=CP(C)C: C=C(O)COC=CP(C)C | 0.499 | 0.513
CC(O)=COC=CP(C)C: C=C(O)COC=CP(C)C | 0.099 | 0.126
CC(S)=COC=CCN: C=C(S)COC=CCN | 0.139 | 0.187
CC(=S)COC=CCN: C=C(S)COC=CCN | 0.112 | 0.116
CC(S)=COC=CS(C)=O: C=C(S)COC=CS(C)=O | 0.089 | 0.140
CC(=S)COC=CS(C)=O: C=C(S)COC=CS(C)=O | 0.109 | 0.113